Computed geometry (isolated molecules, Å, at the energy minimum):

23
C7H13NO2
H -1.452 0.800 1.272
C -2.074 -0.999 0.301
H 2.787 0.495 -1.052
C 2.314 0.663 1.085
H 0.662 -1.376 1.119
H -3.010 -1.238 0.802
O 1.047 0.550 1.716
O -2.446 -0.235 -0.830
H 0.927 -0.963 -1.082
H -1.910 0.455 -2.612
H -1.287 -0.634 2.269
H 2.830 1.517 1.515
H -0.508 1.573 -1.014
C 1.983 0.812 -0.392
C 0.706 -0.028 -0.565
C -1.155 -0.249 1.257
C -1.421 -0.068 -1.795
H 2.904 -0.242 1.271
N -0.262 0.668 -1.391
H 1.749 1.852 -0.617
H -1.081 -1.050 -2.143
C 0.311 -0.356 0.903
H -1.616 -1.945 -0.018

Structure: C1C[C@@H]2OCC[C@@H]2NCO1

30
C10H17NOS
H -2.285 0.383 0.614
H 2.326 0.558 -1.640
H -1.220 -0.579 -1.722
H -1.033 2.710 1.657
C -1.178 -2.418 0.343
O 1.313 1.783 -0.339
C 0.641 1.323 1.884
S -0.347 -3.159 -1.091
H 1.798 2.139 -2.261
C 1.039 0.713 0.553
H 1.247 2.204 2.088
H -2.145 -2.011 0.043
H -0.738 -1.078 1.957
C -0.209 -0.075 0.117
H -0.369 1.378 -2.348
H 1.563 -1.686 -1.203
H -1.412 1.305 2.628
H 1.927 0.070 0.620
C 0.576 -1.705 -1.666
C 1.509 1.287 -1.652
H 0.677 -1.761 1.173
N 0.342 0.671 -2.215
H 0.704 -1.824 -2.739
C -0.317 -1.344 0.985
C -0.192 -0.417 -1.389
H 0.819 0.604 2.683
C -1.337 0.905 0.475
H -1.474 1.620 -0.336
C -0.865 1.639 1.748
H -1.363 -3.236 1.036

Structure: C1C[C@@H]2OCN[C@H]3CSCC[C@]32C1

25
C7H14N2O2
H 2.091 2.420 -1.320
C 1.656 1.817 -0.520
O -1.111 1.072 0.827
H -1.829 -2.713 -0.358
H 0.895 2.763 1.145
C -0.732 2.241 0.097
C -1.517 -1.240 1.018
H -1.049 -1.177 2.003
H 2.464 1.602 0.181
O 0.635 -1.757 -0.719
N 0.641 2.608 0.183
H 0.500 0.681 -1.960
C -0.925 -0.146 0.142
H -1.017 2.120 -0.951
H 0.265 -3.698 -0.337
H -1.453 -0.122 -0.823
H -1.326 3.038 0.536
C 1.186 0.503 -1.130
N -1.276 -2.573 0.477
H -2.585 -1.081 1.149
C 0.545 -0.457 -0.148
H 1.092 -0.440 0.807
C 0.112 -2.745 0.161
H 2.059 0.004 -1.555
H 0.680 -2.719 1.097

Structure: C1C[C@@H]2OCNC[C@H]2OCN1

18
C6H10O2
O 1.182 -1.287 -0.319
H -1.742 1.419 0.704
H -2.101 -0.866 -0.579
H -0.436 -1.839 0.844
O 1.469 0.607 0.840
C 2.068 -0.624 0.541
C -0.115 -1.011 0.209
C -0.750 1.361 0.250
H -0.895 -1.323 -1.788
H -1.664 1.261 -1.747
H 2.216 -1.209 1.459
H -0.288 2.343 0.312
H 3.010 -0.454 0.030
C 0.080 0.320 0.990
C -0.863 0.803 -1.170
H 0.074 0.955 -1.705
H -0.166 0.235 2.050
C -1.079 -0.691 -0.922

Structure: C1C[C@@H]2OCO[C@@H]2C1

20
C6H11NO2
C -1.444 0.411 -0.537
H 1.832 1.009 1.598
H 0.322 -3.329 0.486
H -0.323 1.869 1.633
H -0.068 -0.615 1.483
C 0.571 -0.455 0.604
C 1.216 0.908 0.707
O 1.429 -1.568 0.422
H 1.199 -2.969 -1.041
N 0.155 1.919 0.743
H -2.071 0.145 0.317
H 0.344 -0.252 -1.496
H -0.310 2.092 -1.268
C -0.278 -0.532 -0.634
C -0.819 1.808 -0.343
H 1.850 1.086 -0.164
O -0.564 -1.920 -0.689
C 0.620 -2.550 -0.217
H -1.598 2.548 -0.169
H -2.063 0.393 -1.435

Structure: C1C[C@@H]2OCO[C@H]2CN1

22
C7H12O3
H -1.171 2.337 -1.157
C -0.218 -0.694 0.136
H 0.379 0.454 -1.551
C 1.171 1.347 0.219
C 1.046 -1.516 0.172
H 1.439 2.290 -0.255
C 2.132 -0.696 0.856
H -3.168 -1.153 -1.113
H 0.882 -2.449 0.713
O -1.249 -1.380 -0.556
C -1.257 1.418 -0.581
C 0.049 0.648 -0.528
H -1.591 1.671 0.435
H 1.348 -1.758 -0.848
H -0.557 -0.506 1.169
H -2.733 -0.414 0.470
O -2.247 0.627 -1.224
O 2.343 0.553 0.218
H 3.088 -1.213 0.830
H 0.864 1.558 1.254
H 1.863 -0.526 1.907
C -2.414 -0.598 -0.567

Structure: C1C[C@@H]2OCOC[C@H]2CO1